**Reaction enthalpies from bond strengths (calculated, gas phase, 298.15 K, bond dissociation enthalpies in kJ/mol, machine-learned potential, ±1.9 kJ/mol)**

CCC(C)ON=O + O (water) -> CCC(O)ON=O + C (methane)
Broken: C-C in CCC(C)ON=O 372, O-H in O (water) 496
Formed: C-O in CCC(O)ON=O 414, C-H in C (methane) 438
ΔH = 868 - 852 = 16 kJ/mol